Reaction thermochemistry, computed (gas phase, 298.15 K, ±3 kJ/mol)

| reaction | type | ΔH (kJ/mol) |
| --- | --- | --- |
| COP(=O)(OC)OC1CCCC(C)C1 + O=CO (formic acid) = COP(=O)(OC)OC1CCCC(C(=O)O)C1 + C (methane) | reverse of the exchange of groups with methane | -41.4 |
| COP(=O)(O)OC + O=C(O)C1CCCC(O)C1 = COP(=O)(OC)OC1CCCC(C(=O)O)C1 + O (water) | reverse of the hydrolysis of the phosphate | -17.3 |
| CC(O)(O)C1CCCC(S(C)(=O)=O)C1 = CC(=O)C1CCCC(S(C)(=O)=O)C1 + O (water) | reverse of the hydration of the carbonyl group | 19.4 |
| COC(C)(O)C1CCCC(S(C)(=O)=O)C1 = CC(=O)C1CCCC(S(C)(=O)=O)C1 + CO (methanol) | reverse of the addition of methanol to the carbonyl group | 25.4 |
| Cc1cccc(C(Br)C(Br)CN(C)C)c1 = Cc1cccc(C=CCN(C)C)c1 + BrBr (bromine) | reverse of the addition of bromine to the C=C bond | 104.0 |
| Cc1cccc(C2CC=CCC2CN(C)C)c1 = Cc1cccc(C=CCN(C)C)c1 + C=CC=C (1,3-butadiene) | reverse of the Diels-Alder reaction with 1,3-butadiene | 154.4 |
| COc1ccc(CC(O)=Cc2ccncc2)cc1 = COc1ccc(C=C=Cc2ccncc2)cc1 + O (water) | reverse of the addition of water to the C=C bond | 97.0 |
| C=C=Cc1ccc(OC)cc1 + Cc1ccncc1 = COc1ccc(C=C=Cc2ccncc2)cc1 + C (methane) | reverse of the exchange of groups with methane | -28.9 |
| CN=C=O + Cc1ccc(N)cc1 = Nc1ccc(CN=C=O)cc1 + C (methane) | reverse of the exchange of groups with methane | -18.1 |
| Nc1ccc(CN=C=O)c(Cl)c1 + Cl (hydrogen chloride) = Nc1ccc(CN=C=O)cc1 + ClCl (chlorine) | reverse of the chlorination of the aromatic ring | 124.4 |
| COCC=CCC=O + [H][H] (hydrogen) = COCC=CCCO | reverse of the loss of hydrogen from the alcohol | -78.1 |
| COCCC(O)CCO = COCC=CCCO + O (water) | reverse of the addition of water to the C=C bond | 55.7 |